**Enthalpies of isomers (calculated, isolated molecules, 298.15 K)**

C16H21NO3 (±4 kJ/mol)

{"isomer": "O=C(Oc1ccccn1)[C@@H]1COC[C@H]2CCCC[C@@H]2C1", "delta_h_relative_to_the_lowest_isomer_listed_kj_per_mol": 49.4}
{"isomer": "COC(=O)c1cccc(C(=O)[C@H]2CC[C@H](CN)CC2)c1", "delta_h_relative_to_the_lowest_isomer_listed_kj_per_mol": 0.0}

C6H6O2 (±0.8 kJ/mol)

{"isomer": "C#CCO/C=C\\C=O", "delta_h_relative_to_the_lowest_isomer_listed_kj_per_mol": 12.8}
{"isomer": "C#CCO/C=C/C=O", "delta_h_relative_to_the_lowest_isomer_listed_kj_per_mol": 0.0}

C9H17O2P (±0.9 kJ/mol)

{"isomer": "C=C[C@@H](CO)OC/C=C\\P(C)C", "delta_h_relative_to_the_lowest_isomer_listed_kj_per_mol": 5.8}
{"isomer": "C=C[C@@H](CO)OC/C=C/P(C)C", "delta_h_relative_to_the_lowest_isomer_listed_kj_per_mol": 0.0}

C9H10ClN3O2 (±3 kJ/mol)

{"isomer": "C[C@@H](CCl)c1ccnnc1C(=O)/C=N/O", "delta_h_relative_to_the_lowest_isomer_listed_kj_per_mol": 311.1}
{"isomer": "CC(C)(C)Oc1ncc(Cl)c2nonc12", "delta_h_relative_to_the_lowest_isomer_listed_kj_per_mol": 283.2}
{"isomer": "CC(=O)NNC(=O)Nc1ccc(Cl)cc1", "delta_h_relative_to_the_lowest_isomer_listed_kj_per_mol": 0.0}